# Enthalpies of isomers (computed, isolated molecules, 298.15 K)

## C9H10F3N3O2 (±0.03 eV)

isomer: enthalpy above the lowest of these (eV)
CC(=O)[C@@H]1C[C@@H](OC(F)(F)F)Nc2cn[nH]c21: 0.797
CC(=O)Nc1c(CN)ccnc1OC(F)(F)F: 0.000
FC(F)(F)O[C@@H]1CC[C@@H](/C=N/c2nnco2)C1: 1.659

## C9H9FN2O (±0.02 eV)

NC(=O)C/N=C/c1ccc(F)cc1: 0.000
N#C[C@@](O)(CF)Cc1ccncc1: 0.820
O=C(Cc1ccncc1)/N=C/CF: 0.954

## C10H9F3O (±0.03 eV)

C=C[C@@H](O)c1ccc(C(F)(F)F)cc1: 0.767
O=C(CCc1ccccc1)C(F)(F)F: 0.372
O=CCCc1cccc(C(F)(F)F)c1: 0.252
C=C[C@@H](OC(F)(F)F)c1ccccc1: 0.761
O=Cc1cccc(CCC(F)(F)F)c1: 0.000
CO/C=C/c1cccc(C(F)(F)F)c1: 0.963

## C9H16NP (±0.009 eV)

CP(C)[C@@H]1CCCC[C@@H]1C#N: 0.000
CP(C)[C@@H]1CCCC[C@H]1C#N: 0.018

## C6H14N2O2 (±0.02 eV)

COCNC(=O)CN(C)C: 0.876
CN(C)CC(=O)OCCN: 0.818
NCCC(=O)NCCCO: 0.000
COCC(=O)NCN(C)C: 0.966
CN(C)CC(=O)NCCO: 0.503
COCCC(=O)NCCN: 0.546
C[C@@H](CCN)OC(=O)CN: 0.122
CN(C)CNC(=O)CCO: 0.471

## C8H11NO2 (±0.02 eV)

N#CCOC(=O)CC1CCC1: 0.574
C#C[C@H]1CC[C@H]([N+](=O)[O-])CC1: 3.505
CC#C/C=C\N(C)CC(=O)O: 1.399
CC(=O)CC[C@@H](C#N)CC=O: 0.000

## C7H6N2O3 (±0.02 eV)

C#Cc1nonc1/C(=C/O)OC: 6.332
NC(=O)c1ncccc1C(=O)O: 0.000
CC#CN1C(=O)CC(=O)NC1=O: 1.754
CC(=O)c1ccncc1[N+](=O)[O-]: 4.275

## C11H15NO5S (±0.012 eV)

CCOc1cnc(CC(=O)[C@@]2(O)C[C@@H](C)OS2)o1: 0.000
CCOc1cnc(CC(=O)[C@@]2(O)C[C@H](C)OS2)o1: 0.098